Computed reaction energies (isolated molecules, 298.15 K, ±2 to 5 kJ/mol)

reaction                                                                                                                                   type                                                reaction enthalpy (kJ/mol)  ΔG (kJ/mol)
NCn1cncn1 + nitric acid, O[N+](=O)[O-] → NCn1ncnc1[N+](=O)[O-] + water, O                                                                  nitration of the aromatic ring with nitric acid     -92                         -84
NCn1cncn1 + nitric acid, O[N+](=O)[O-] → NCn1cnc([N+](=O)[O-])n1 + water, O                                                                nitration of the aromatic ring with nitric acid     -94                         -89
NCn1cncn1 + chlorine, ClCl → NCn1cnc(Cl)n1 + hydrogen chloride, Cl                                                                         chlorination of the aromatic ring                   -113                        -111
NCn1cncn1 + chlorine, ClCl → NC(Cl)n1cncn1 + hydrogen chloride, Cl                                                                         chlorination of a saturated carbon                  -123                        -120
NCn1nc2cc(C(=O)O)cc(NN)c2n1 → NCn1nc2cccc(NN)c2n1 + carbon dioxide, O=C=O                                                                  loss of carbon dioxide                              -22                         -66
NCn1nc2cc(C(=O)O)cc(NN)c2n1 + nitric acid, O[N+](=O)[O-] → NCn1nc2c(NN)cc(C(=O)O)c([N+](=O)[O-])c2n1 + water, O                            nitration of the aromatic ring with nitric acid     -87                         -81
NCn1nc2cc(C(=O)O)cc(NN)c2n1 + chlorine, ClCl → NCn1nc2cc(C(=O)O)c(Cl)c(NN)c2n1 + hydrogen chloride, Cl                                     chlorination of the aromatic ring                   -93                         -91
NCn1nc2cc(C(=O)O)cc(NN)c2n1 + methanol, CO → COC(=O)c1cc(NN)c2nn(CN)nc2c1 + water, O                                                       esterification with methanol                        -25                         -19
NCn1nc2cc(C(=O)O)cc(NN)c2n1 + chlorine, ClCl → NNc1cc(C(=O)O)cc2nn(C(N)Cl)nc12 + hydrogen chloride, Cl                                     chlorination of a saturated carbon                  -125                        -120
NCn1nc2cc(C(=O)O)cc(NN)c2n1 + chlorine, ClCl → NCn1nc2c(NN)cc(C(=O)O)c(Cl)c2n1 + hydrogen chloride, Cl                                     chlorination of the aromatic ring                   -95                         -92
NCn1nc2cc(C(=O)O)cc(NN)c2n1 + nitric acid, O[N+](=O)[O-] → NCn1nc2cc(C(=O)O)c([N+](=O)[O-])c(NN)c2n1 + water, O                            nitration of the aromatic ring with nitric acid     -97                         -90
NCn1nc2cc(C(=O)O)cc(NN)c2n1 + methylamine, CN → CNC(=O)c1cc(NN)c2nn(CN)nc2c1 + water, O                                                    condensation of the acid with methylamine           -23                         -20
NCn1ncc(O)n1 + nitric acid, O[N+](=O)[O-] → NCn1nc(O)c([N+](=O)[O-])n1 + water, O                                                          nitration of the aromatic ring with nitric acid     -113                        -105
NCn1ncc(O)n1 + chlorine, ClCl → NC(Cl)n1ncc(O)n1 + hydrogen chloride, Cl                                                                   chlorination of a saturated carbon                  -122                        -119
NCn1ncc(O)n1 + chlorine, ClCl → NCn1nc(O)c(Cl)n1 + hydrogen chloride, Cl                                                                   chlorination of the aromatic ring                   -106                        -104
NCn1nccc1CO + methane, C → methanol, CO + Cc1ccnn1CN                                                                                       exchange of groups with methane                     24                          11
NCn1nccc1CO + chlorine, ClCl → NCn1nc(Cl)cc1CO + hydrogen chloride, Cl                                                                     chlorination of the aromatic ring                   -116                        -115
NCn1nccc1CO + chlorine, ClCl → NCn1nccc1C(O)Cl + hydrogen chloride, Cl                                                                     chlorination of a saturated carbon                  -143                        -139
NCn1nccc1CO + chlorine, ClCl → NCn1ncc(Cl)c1CO + hydrogen chloride, Cl                                                                     chlorination of the aromatic ring                   -111                        -109
NCn1nccc1CO + chlorine, ClCl → NC(Cl)n1nccc1CO + hydrogen chloride, Cl                                                                     chlorination of a saturated carbon                  -126                        -126
NCn1nccc1CO → NCn1nccc1C=O + hydrogen, [H][H]                                                                                              loss of hydrogen from the alcohol                   61                          24
NCn1nccc1CO + nitric acid, O[N+](=O)[O-] → NCn1nc([N+](=O)[O-])cc1CO + water, O                                                            nitration of the aromatic ring with nitric acid     -113                        -108
NCn1nccc1CO + nitric acid, O[N+](=O)[O-] → NCn1ncc([N+](=O)[O-])c1CO + water, O                                                            nitration of the aromatic ring with nitric acid     -118                        -115
NCn1nccc1N + chlorine, ClCl → NCn1nc(Cl)cc1N + hydrogen chloride, Cl                                                                       chlorination of the aromatic ring                   -119                        -118
NCn1nccc1N + chlorine, ClCl → Nc1ccnn1C(N)Cl + hydrogen chloride, Cl                                                                       chlorination of a saturated carbon                  -125                        -126
NCn1nccc1N + chlorine, ClCl → NCn1ncc(Cl)c1N + hydrogen chloride, Cl                                                                       chlorination of the aromatic ring                   -115                        -114
NCn1nccc1N + nitric acid, O[N+](=O)[O-] → NCn1nc([N+](=O)[O-])cc1N + water, O                                                              nitration of the aromatic ring with nitric acid     -119                        -114
NCn1nccc1N + nitric acid, O[N+](=O)[O-] → NCn1ncc([N+](=O)[O-])c1N + water, O                                                              nitration of the aromatic ring with nitric acid     -145                        -137
NCn1nccc1OC(=O)c1cnnc(B(O)O)c1 + water, O → NCn1nccc1O + O=C(O)c1cnnc(B(O)O)c1                                                             hydrolysis of the C(=O)-O bond                      23                          14
NCn1nccc1OC(=O)c1cnnc(B(O)O)c1 + chlorine, ClCl → NCn1nccc1OC(=O)c1cc(B(O)O)nnc1Cl + hydrogen chloride, Cl                                 chlorination of the aromatic ring                   -102                        -101
NCn1nccc1OC(=O)c1cnnc(B(O)O)c1 + methane, C → Cc1cnnc(B(O)O)c1 + NCn1nccc1OC=O                                                             exchange of groups with methane                     27                          11
NCn1nccc1OC(=O)c1cnnc(B(O)O)c1 + nitric acid, O[N+](=O)[O-] → NCn1nccc1OC(=O)c1cc(B(O)O)nnc1[N+](=O)[O-] + water, O                        nitration of the aromatic ring with nitric acid     -79                         -74
NCn1nccc1OC(=O)c1cnnc(B(O)O)c1 + chlorine, ClCl → NC(Cl)n1nccc1OC(=O)c1cnnc(B(O)O)c1 + hydrogen chloride, Cl                               chlorination of a saturated carbon                  -114                        -112
NCn1nccc1OC(=O)c1cnnc(B(O)O)c1 + chlorine, ClCl → NCn1nc(Cl)cc1OC(=O)c1cnnc(B(O)O)c1 + hydrogen chloride, Cl                               chlorination of the aromatic ring                   -110                        -110
NCn1nccc1OC(=O)c1cnnc(B(O)O)c1 + nitric acid, O[N+](=O)[O-] → NCn1nccc1OC(=O)c1cnnc(B(O)O)c1[N+](=O)[O-] + water, O                        nitration of the aromatic ring with nitric acid     -71                         -61
NCn1nnnc1N + chlorine, ClCl → Nc1nnnn1C(N)Cl + hydrogen chloride, Cl                                                                       chlorination of a saturated carbon                  -122                        -120
NN(C(=CCCO)C(F)(F)F)c1nnon1 + 1,3-butadiene, C=CC=C → NN(c1nnon1)C1(C(F)(F)F)CC=CCC1CCO                                                    Diels-Alder reaction with 1,3-butadiene             -147                        -83
NN(C(=CCCO)C(F)(F)F)c1nnon1 + bromine, BrBr → NN(c1nnon1)C(Br)(C(Br)CCO)C(F)(F)F                                                           addition of bromine to the C=C bond                 -65                         -12
NN(C(=CCCO)C(F)(F)F)c1nnon1 + chlorine, ClCl → NN(C(=CCC(O)Cl)C(F)(F)F)c1nnon1 + hydrogen chloride, Cl                                     chlorination of a saturated carbon                  -130                        -129
NN(C(=CCCO)C(F)(F)F)c1nnon1 + hydrogen bromide, Br → NN(c1nnon1)C(Br)(CCCO)C(F)(F)F                                                        addition of hydrogen bromide to the C=C bond        -42                         6
NN(C(=CCCO)C(F)(F)F)c1nnon1 + water, O → NN(c1nnon1)C(O)(CCCO)C(F)(F)F                                                                     addition of water to the C=C bond                   -57                         -5
NN(C(=CCCO)C(F)(F)F)c1nnon1 + methane, C → CC(F)(F)F + NN(C=CCCO)c1nnon1                                                                   exchange of groups with methane                     -16                         -30
NN(C(=CCCO)C(F)(F)F)c1nnon1 → C=CC=C(N(N)c1nnon1)C(F)(F)F + water, O                                                                       loss of water                                       33                          -16
NN(C(=CCCO)C(F)(F)F)c1nnon1 + hydrogen, [H][H] → NN(c1nnon1)C(CCCO)C(F)(F)F                                                                hydrogenation of the C=C bond                       -131                        -96
NN(C(=O)CC(=O)Cc1cncs1)C(F)F + hydrogen cyanide, C#N → N#CC(O)(CC(=O)N(N)C(F)F)Cc1cncs1                                                    addition of hydrogen cyanide to the carbonyl group  -49                         -2
NN(C(=O)CC(=O)Cc1cncs1)C(F)F + water, O → NNC(F)F + O=C(O)CC(=O)Cc1cncs1                                                                   hydrolysis of the C(=O)-N bond                      18                          8
NN(C(=O)CC(=O)Cc1cncs1)C(F)F + chlorine, ClCl → NN(C(=O)CC(=O)Cc1cnc(Cl)s1)C(F)F + hydrogen chloride, Cl                                   chlorination of the aromatic ring                   -106                        -105
NN(C(=O)CC(=O)Cc1cncs1)C(F)F + methane, C → CC(=O)Cc1cncs1 + CC(=O)N(N)C(F)F                                                               exchange of groups with methane                     12                          -6
NN(C(=O)CC(=O)Cc1cncs1)C(F)F + methane, C → CC(=O)CC(=O)N(N)C(F)F + Cc1cncs1                                                               exchange of groups with methane                     9                           -6
NN(C(=O)CC(=O)Cc1cncs1)C(F)F + methanol, CO → COC(O)(CC(=O)N(N)C(F)F)Cc1cncs1                                                              addition of methanol to the carbonyl group          -41                         16
NN(C(=O)CC(=O)Cc1cncs1)C(F)F + hydrogen, [H][H] → NN(C(=O)CC(O)Cc1cncs1)C(F)F                                                              hydrogenation of the C=O bond                       -76                         -36
NN(C(=O)CC(=O)Cc1cncs1)C(F)F + chlorine, ClCl → NN(C(=O)CC(=O)Cc1scnc1Cl)C(F)F + hydrogen chloride, Cl                                     chlorination of the aromatic ring                   -116                        -114
NN(C(=O)Nc1ccccc1)c1cnsn1 + nitric acid, O[N+](=O)[O-] → NN(C(=O)Nc1cccc([N+](=O)[O-])c1)c1cnsn1 + water, O                                nitration of the aromatic ring with nitric acid     -128                        -121
NN(C(=O)Nc1ccccc1)c1cnsn1 + chlorine, ClCl → NN(C(=O)Nc1ccccc1Cl)c1cnsn1 + hydrogen chloride, Cl                                           chlorination of the aromatic ring                   -126                        -123
NN(C(=O)Nc1ccccc1)c1cnsn1 + water, O → NN(C(=O)O)c1cnsn1 + aniline, Nc1ccccc1                                                              hydrolysis of the C(=O)-N bond                      20                          12
NN(C(=O)Nc1ccccc1)c1cnsn1 + chlorine, ClCl → NN(C(=O)Nc1ccc(Cl)cc1)c1cnsn1 + hydrogen chloride, Cl                                         chlorination of the aromatic ring                   -122                        -119
NN(C(=O)Nc1ccccc1)c1cnsn1 + nitric acid, O[N+](=O)[O-] → NN(C(=O)Nc1ccc([N+](=O)[O-])cc1)c1cnsn1 + water, O                                nitration of the aromatic ring with nitric acid     -131                        -124
NN(C(=O)Nc1ccccc1)c1cnsn1 + water, O → NNc1cnsn1 + O=C(O)Nc1ccccc1                                                                         hydrolysis of the C(=O)-N bond                      21                          11
NN(CNc1nc2c([nH]1)NCC2(NO)C(F)F)c1ccccc1 + nitric acid, O[N+](=O)[O-] → NN(CNc1nc2c([nH]1)NCC2(NO)C(F)F)c1ccccc1[N+](=O)[O-] + water, O    nitration of the aromatic ring with nitric acid     -103                        -98
NN(CNc1nc2c([nH]1)NCC2(NO)C(F)F)c1ccccc1 + chlorine, ClCl → NN(CNc1nc2c([nH]1)NCC2(NO)C(F)F)c1cccc(Cl)c1 + hydrogen chloride, Cl           chlorination of the aromatic ring                   -116                        -114
NN(CNc1nc2c([nH]1)NCC2(NO)C(F)F)c1ccccc1 + chlorine, ClCl → NN(CNc1nc2c([nH]1)NCC2(NO)C(F)F)c1ccccc1Cl + hydrogen chloride, Cl             chlorination of the aromatic ring                   -112                        -110
NN(CNc1nc2c([nH]1)NCC2(NO)C(F)F)c1ccccc1 + chlorine, ClCl → NN(CNc1nc2c([nH]1)NC(Cl)C2(NO)C(F)F)c1ccccc1 + hydrogen chloride, Cl           chlorination of a saturated carbon                  -116                        -114
NN(CNc1nc2c([nH]1)NCC2(NO)C(F)F)c1ccccc1 + chlorine, ClCl → NN(CNc1nc2c([nH]1)NCC2(NO)C(F)(F)Cl)c1ccccc1 + hydrogen chloride, Cl           chlorination of a saturated carbon                  -115                        -111
NN(CNc1nc2c([nH]1)NCC2(NO)C(F)F)c1ccccc1 + nitric acid, O[N+](=O)[O-] → NN(CNc1nc2c([nH]1)NCC2(NO)C(F)F)c1cccc([N+](=O)[O-])c1 + water, O  nitration of the aromatic ring with nitric acid     -124                        -114
NN(CNc1nc2c([nH]1)NCC2(NO)C(F)F)c1ccccc1 + methane, C → CC1(NO)CNc2[nH]c(NCN(N)c3ccccc3)nc21 + FCF                                         exchange of groups with methane                     36                          25